# Electron affinities of radicals (computed, gas phase, 298.15 K, machine-learned potential, ±0.5 kcal/mol)

radical: anion, electron affinity (kcal/mol)
- Cc1ccc([CH]C(=O)N(C)CF)cc1: Cc1ccc([CH-]C(=O)N(C)CF)cc1, 47.2
- [C]#CC1CN1: [C-]#CC1CN1, 71.6
- C#CC1C[N]1: C#CC1C[N-]1, 28.8
- [O]N=Cn1cccn1: [O-]N=Cn1cccn1, 50.6
- [CH2]C(=O)OC1CCC(=O)CC1: [CH2-]C(=O)OC1CCC(=O)CC1, 48.2
- CC(=O)OC1C[CH]C(=O)CC1: CC(=O)OC1C[CH-]C(=O)CC1, 41.9
- [S]c1cnc(Cc2ccccc2)nc1: [S-]c1cnc(Cc2ccccc2)nc1, 65.6
- C=C(C)[C]1CC(=O)NC1=O: C=C(C)[C-]1CC(=O)NC1=O, 47.0
- C=C(C)C1[CH]C(=O)NC1=O: C=C(C)C1[CH-]C(=O)NC1=O, 52.8
- C=C(C)C1CC(=O)[N]C1=O: C=C(C)C1CC(=O)[N-]C1=O, 96.6
- NC1COC(=O)[C]1S: NC1COC(=O)[C-]1S, 47.2
- NC1COC(=O)C1[S]: NC1COC(=O)C1[S-], 68.2
- [CH2]C(=O)C=COC(C)=O: [CH2-]C(=O)C=COC(C)=O, 48.8
- [CH2]C(=O)OC=CC(C)=O: [CH2-]C(=O)OC=CC(C)=O, 61.9